Molecules relaxed and distorted, calculated positions (nm). Atoms in the order of the SMILES, hydrogens last

O=C1NC(=O)[C@@H](c2ccncc2)[C@@H]1CO

15.2 kJ/mol higher:
atom x y z
O1 -0.2450 -0.1763 -0.2163
C2 -0.1969 -0.0959 -0.1403
N3 -0.2622 0.0130 -0.0865
C4 -0.1797 0.0997 -0.0158
O5 -0.2172 0.1967 0.0444
C6 -0.0370 0.0497 -0.0348
C7 0.0511 0.0618 0.0857
C8 0.0045 0.0349 0.2141
C9 0.0934 0.0412 0.3207
N10 0.2228 0.0716 0.3080
C11 0.2665 0.0977 0.1848
C12 0.1855 0.0945 0.0717
C13 -0.0548 -0.0939 -0.0867
C14 0.0449 -0.1370 -0.1927
O15 0.0373 -0.0540 -0.3072
H16 -0.3603 0.0313 -0.1012
H17 0.0039 0.1096 -0.1166
H18 -0.0995 0.0110 0.2322
H19 0.0589 0.0211 0.4212
H20 0.3715 0.1224 0.1757
H21 0.2271 0.1175 -0.0254
H22 -0.0513 -0.1641 -0.0029
H23 0.0260 -0.2519 -0.2215
H24 0.1460 -0.1277 -0.1536
H25 -0.0372 -0.0837 -0.3599

Relaxed:
atom x y z
O1 -0.2450 -0.1763 -0.2163
C2 -0.1969 -0.0959 -0.1403
N3 -0.2622 0.0130 -0.0865
C4 -0.1797 0.0997 -0.0158
O5 -0.2172 0.1967 0.0444
C6 -0.0370 0.0497 -0.0348
C7 0.0511 0.0618 0.0857
C8 0.0045 0.0349 0.2141
C9 0.0934 0.0412 0.3207
N10 0.2228 0.0716 0.3080
C11 0.2665 0.0977 0.1848
C12 0.1855 0.0945 0.0717
C13 -0.0548 -0.0939 -0.0867
C14 0.0449 -0.1370 -0.1927
O15 0.0373 -0.0540 -0.3072
H16 -0.3603 0.0313 -0.1012
H17 0.0039 0.1096 -0.1166
H18 -0.0995 0.0110 0.2322
H19 0.0589 0.0211 0.4212
H20 0.3715 0.1224 0.1757
H21 0.2271 0.1175 -0.0254
H22 -0.0513 -0.1641 -0.0029
H23 0.0275 -0.2415 -0.2187
H24 0.1460 -0.1277 -0.1536
H25 -0.0372 -0.0837 -0.3599

CC(C)/N=C/C=C\C(F)F

931.8 kJ/mol higher:
atom x y z
C1 0.1195 0.1805 0.1814
C2 0.0294 0.0584 0.1682
C3 0.0709 -0.0440 0.2658
N4 0.1007 0.0029 0.0244
C5 0.0025 -0.0099 -0.0589
C6 0.0393 -0.0760 -0.1782
C7 -0.0659 -0.1399 -0.2732
C8 -0.1909 -0.1053 -0.2816
F9 -0.2757 -0.1013 -0.1791
F10 -0.2452 -0.1885 -0.3587
H11 0.2245 0.1879 0.1864
H12 0.0951 0.2537 0.2700
H13 0.0860 0.2626 0.0978
H14 -0.0448 0.0800 0.1728
H15 0.0520 0.0065 0.3798
H16 0.1606 -0.0455 0.2591
H17 0.0141 -0.1251 0.2579
H18 -0.1158 0.0060 -0.0357
H19 0.1524 -0.0886 -0.1839
H20 -0.0097 -0.1456 -0.3676
H21 -0.2234 -0.0025 -0.3319

Relaxed:
atom x y z
C1 0.1185 0.1956 0.1790
C2 0.0438 0.0644 0.1612
C3 0.0760 -0.0329 0.2735
N4 0.0853 0.0044 0.0353
C5 -0.0054 -0.0173 -0.0516
C6 0.0324 -0.0765 -0.1798
C7 -0.0480 -0.1091 -0.2817
C8 -0.1965 -0.0936 -0.2889
F9 -0.2558 -0.1050 -0.1672
F10 -0.2472 -0.1926 -0.3673
H11 0.2259 0.1775 0.1782
H12 0.0915 0.2420 0.2738
H13 0.0950 0.2651 0.0984
H14 -0.0643 0.0840 0.1605
H15 0.0485 0.0100 0.3698
H16 0.1828 -0.0548 0.2742
H17 0.0221 -0.1266 0.2605
H18 -0.1100 0.0074 -0.0332
H19 0.1387 -0.0936 -0.1907
H20 -0.0050 -0.1495 -0.3724
H21 -0.2284 0.0014 -0.3321